Geometry (computed, gas phase, Å, at the energy minimum):

**Clc1cc2ccc(-c3ccccc3)cc2o1, C14H9ClO**

Rotational constants (GHz): 1.690, 0.198, 0.181

25
C14H9ClO
C 2.1814 1.2748 -0.0814
C -2.0737 -3.6782 0.3244
C 0.0199 -2.3118 1.1370
C -1.1625 -2.5686 0.4392
C 0.6284 -1.0790 0.9694
H -1.5129 0.3965 -1.2478
C -3.0235 -3.2624 -0.5415
H 1.5331 -0.8571 1.5181
H 0.4507 -3.0519 1.7960
C 0.7862 1.2128 -0.0262
C -1.6757 -1.5694 -0.3902
H 2.7565 0.3602 -0.0317
C -1.0882 -0.3328 -0.5736
O -2.8262 -1.9959 -1.0004
H 2.6073 4.6179 -0.4468
C 0.0609 2.4035 -0.1229
H -1.0184 2.3763 -0.0570
H 3.9127 2.5198 -0.2816
H 0.1353 4.5335 -0.3389
C 2.1010 3.6707 -0.3288
Cl -4.3979 -4.0486 -1.1399
C 2.8333 2.4925 -0.2312
C 0.7122 3.6217 -0.2735
H -2.0341 -4.6386 0.8049
C 0.0941 -0.0858 0.1245

**C=C[C@@H](C=O)/C=C\CCl, C7H9ClO**

Rotational constants (GHz): 1.879, 0.755, 0.642

18
C7H9ClO
H -2.7016 0.5965 -1.6248
H 2.0349 -0.2629 2.1686
H -0.1796 0.0685 1.2058
Cl -2.9776 1.4972 0.5205
H 0.3904 -3.3221 -0.0956
C -0.7953 1.4215 -1.0967
C 0.3966 1.1698 -0.5511
H -1.8266 -0.3333 -0.4001
C 0.2178 -2.3553 0.3535
C -2.0360 0.6644 -0.7707
C 0.6450 0.1134 0.4872
H -0.4668 -2.3083 1.1905
H 1.5009 -1.3276 -0.9507
C 1.8989 0.4026 1.2981
H 1.2551 1.7608 -0.8420
O 2.7143 1.2464 1.0271
C 0.8200 -1.2613 -0.1098
H -0.8905 2.2298 -1.8097

**NCCNS(=O)(=O)C[N+](=O)[O-], C3H9N3O4S**

Rotational constants (GHz): 1.261, 0.785, 0.569

20
C3H9N3O4S
N 1.4899 -2.0317 -0.5328
S -0.9824 1.4434 -0.7225
H -0.2588 -2.5879 -1.4987
H -0.4267 -0.8991 1.0220
H -0.1956 -3.1782 0.1649
O 1.5313 1.1432 1.1953
H 1.8744 -1.9553 0.4000
N 0.8967 2.1885 1.0999
H -1.0281 3.0254 1.0286
O -2.3954 1.2835 -0.6473
C -0.6917 -1.1097 -0.0200
O 1.3632 3.3105 1.1280
C -0.5695 2.0482 0.9260
H -1.7661 -1.2611 -0.0869
C 0.0637 -2.3402 -0.4885
N -0.3125 -0.0025 -0.8908
H -0.9292 1.3394 1.6648
H 0.6839 0.0179 -1.0845
H 2.0041 -2.7554 -1.0131
O -0.3511 2.3212 -1.6445

**COC(=O)CP, C3H7O2P**

Rotational constants (GHz): 5.951, 1.566, 1.425

13
C3H7O2P
H -1.0472 -0.1156 -2.7519
C 0.3650 0.4740 0.0738
H 1.7663 -1.1080 0.4076
C -0.8324 0.5531 -1.9270
P 0.1590 -1.3279 2.2070
O 0.0274 1.6063 0.3093
O 0.0091 -0.1905 -1.0392
H 1.8671 0.2517 1.5451
H -1.7478 0.8491 -1.4214
C 1.1903 -0.3842 0.9798
H -0.6451 -0.2396 2.6093
H -0.7952 -1.8116 1.2851
H -0.3166 1.4433 -2.2773